Electron affinities of radicals (computed, isolated molecules, 298.15 K, ±0.5 kcal/mol):

radical: anion | electron affinity (kcal/mol)
[CH2]C(=O)CCN=[N+]=[N-]: [CH2-]C(=O)CCN=[N+]=[N-] | 50.1
CC(=O)[CH]CN=[N+]=[N-]: CC(=O)[CH-]CN=[N+]=[N-] | 53.5
[C]#CCCC(=O)OCS: [C-]#CCCC(=O)OCS | 71.0
C#CC[CH]C(=O)OCS: C#CC[CH-]C(=O)OCS | 49.4
C#CCCC(=O)OC[S]: C#CCCC(=O)OC[S-] | 59.0
[C]#CCC=C: [C-]#CCC=C | 68.1
CP(C)C1CC[N]O1: CP(C)C1CC[N-]O1 | 12.5
C1[N]c2nn[nH]c21: C1[N-]c2nn[nH]c21 | 36.3
C1NC2=C1[N]N=N2: C1Nc2nn[n-]c21 | 63.8
CCC1CC(C[O])CO1: CCC1CC(C[O-])CO1 | 47.7
[CH2]C(=O)C(=O)CO: [CH2-]C(=O)C(=O)CO | 62.9
CC(=O)C(=O)[CH]O: CC(=O)C(=O)[CH-]O | 47.0
CC(=O)C(=O)C[O]: CC(=O)C(=O)C[O-] | 63.6